Bonds broken and formed (calculated, isolated molecules, 298.15 K, bond dissociation enthalpies in kJ/mol, from a machine-learned potential, ±2 kJ/mol)

C#CCC=CC(=O)CO + hydrogen ([H][H]) -> acetylene (C#C) + CC=CC(=O)CO; broken C-C in C#CCC=CC(=O)CO 450, H-H in hydrogen ([H][H]) 435; formed C-H in acetylene (C#C) 557, C-H in CC=CC(=O)CO 355; ΔH 885 - 912 = -27 kJ/mol